Computed positions (Å) and forces (eV/Å, ±0.009), distorted molecules. Atoms in the order of the SMILES, hydrogens last

CCc1ccc(C(=O)O)cc1:

Energy above the relaxed shape: 0.400 eV

atom  x (Å)   y (Å)   z (Å)   Fx (eV/Å)  Fy (eV/Å)  Fz (eV/Å)
C1    0.767   3.121   0.319   -0.168     -0.711     3.194
C2    1.209   1.851   1.127   0.219      -0.303     -0.815
C3    0.543   0.575   0.590   0.290      1.860      0.365
C4    -0.730  0.210   1.085   2.353      0.112      -0.880
C5    -1.312  -0.893  0.573   -1.861     -1.475     0.020
C6    -0.735  -1.654  -0.444  0.231      0.652      -0.286
C7    -1.459  -2.807  -1.006  -1.360     -1.179     1.381
O8    -2.541  -3.222  -0.592  1.132      0.894      -0.584
O9    -0.796  -3.495  -1.944  0.986      1.141      -0.101
C10   0.484   -1.229  -0.948  0.990      -0.831     -1.267
C11   1.147   -0.101  -0.462  -2.350     -1.134     1.060
H12   0.964   2.994   -0.680  0.633      -0.161     -2.349
H13   -0.292  3.266   0.444   -0.514     0.051      -0.006
H14   1.260   3.991   0.739   0.158      0.122      -0.214
H15   2.313   1.738   1.014   -0.755     0.095      0.280
H16   0.959   1.942   2.189   0.162      0.203      -0.172
H17   -1.152  0.744   1.882   -0.562     0.660      0.862
H18   -2.269  -1.216  0.974   0.071      -0.050     -0.170
H19   -1.387  -4.178  -2.214  -0.703     -0.933     -0.300
H20   0.957   -1.828  -1.751  -0.397     0.497      0.537
H21   2.065   0.190   -0.849  1.446      0.489      -0.559

CO[C@](O)(COC(F)(F)F)[Si](C)(C)C:

Energy above the relaxed shape: 5.539 eV

atom  x (Å)   y (Å)   z (Å)   Fx (eV/Å)  Fy (eV/Å)  Fz (eV/Å)
C1    -1.773  -2.085  0.886   -1.250     -1.989     -6.556
O2    -1.380  -0.928  0.167   -6.780     0.154      4.146
C3    -0.170  -0.906  -0.170  -1.249     7.182      -9.024
O4    -0.044  -1.672  -1.270  0.762      -3.649     -5.548
C5    0.826   -1.083  0.690   7.519      -5.748     3.480
O6    0.670   -0.257  1.757   0.506      2.815      2.007
C7    1.590   -0.308  2.757   0.624      3.525      -1.179
F8    1.470   -1.406  3.359   1.001      -3.139     1.386
F9    2.889   -0.005  2.348   -1.487     -1.516     -0.125
F10   1.392   0.652   3.666   -0.923     0.109      -0.508
Si11  -0.070  0.998   -1.064  -0.859     -1.191     3.458
C12   -0.913  2.156   0.093   -2.367     0.398      4.138
C13   -1.013  1.042   -2.589  -2.550     -3.097     -3.461
C14   1.669   1.411   -1.210  -0.297     -3.253     -4.689
H15   -1.377  -2.136  1.777   2.063      -0.305     4.709
H16   -1.476  -2.996  0.198   -0.465     1.346      1.688
H17   -2.828  -2.072  0.899   -1.074     0.073      0.295
H18   -0.657  -1.516  -2.117  1.830      0.141      3.587
H19   0.663   -2.225  1.109   1.170      2.027      -0.878
H20   1.923   -0.979  0.172   -2.704     -0.411     1.250
H21   -1.094  3.185   -0.231  0.663      0.083      -0.152
H22   -2.130  1.911   0.397   3.493      -0.011     -0.799
H23   -0.305  2.193   1.182   -1.700     -0.010     -2.867
H24   -2.077  0.526   -2.552  1.854      0.842      0.790
H25   -0.572  0.299   -3.387  -0.319     1.746      1.012
H26   -1.328  1.977   -3.073  0.847      -0.063     0.199
H27   1.618   2.286   -1.772  0.407      1.754      -1.294
H28   2.148   0.576   -1.934  -0.786     1.879      1.647
H29   2.251   1.590   -0.422  2.071      0.312      3.288

C[Si](C)(C)CC(=O)/C=C(/O)C(F)F:

Energy above the relaxed shape: 0.382 eV

atom  x (Å)   y (Å)   z (Å)   Fx (eV/Å)  Fy (eV/Å)  Fz (eV/Å)
C1    -1.325  -1.870  -2.693  0.818      -2.375     0.426
Si2   -0.973  -1.187  -0.988  1.461      0.393      -1.302
C3    0.437   -2.123  -0.175  0.138      0.107      -0.700
C4    -2.449  -1.152  0.053   -1.112     -0.877     -0.039
C5    -0.412  0.616   -1.333  -0.139     0.257      1.438
C6    0.017   1.272   -0.011  -0.562     -0.850     -1.699
O7    -0.801  1.791   0.712   -0.793     0.530      0.770
C8    1.416   1.157   0.322   2.505      0.088      1.218
C9    1.992   1.701   1.460   -1.797     -0.952     -2.190
O10   3.268   1.553   1.689   1.453      -1.136     -0.887
C11   1.239   2.449   2.487   -1.619     0.886      0.033
F12   0.784   1.631   3.463   -0.035     -0.286     -0.027
F13   2.075   3.314   3.093   0.829      0.542      0.417
H14   -2.057  -1.322  -3.215  -0.880     0.786      -0.638
H15   -0.421  -1.959  -3.328  -0.382     0.262      0.389
H16   -1.714  -2.935  -2.619  0.333      1.119      -0.002
H17   1.371   -2.124  -0.774  -0.618     0.013      0.222
H18   0.675   -1.671  0.781   0.000      -0.134     0.313
H19   0.110   -3.157  -0.053  0.174      -0.034     0.235
H20   -2.775  -2.172  0.333   0.147      0.445      -0.119
H21   -2.243  -0.608  0.943   0.070      0.485      0.848
H22   -3.281  -0.666  -0.459  0.037      -0.008     0.043
H23   -1.282  1.150   -1.720  0.045      0.043      0.028
H24   0.397   0.668   -2.037  0.334      -0.187     -0.460
H25   2.112   0.595   -0.347  -0.772     0.602      0.599
H26   3.587   2.099   2.386   0.102      0.721      0.938
H27   0.402   3.028   2.076   0.265      -0.442     0.147